Isomers, calculated (isolated molecules, 298.15 K)

C14H16S (±0.011 eV):

{"isomer": "C=CC(C=C)S/C=C\\Cc1ccccc1", "relative_enthalpy_ev": 0.005}
{"isomer": "C=CC(C=C)S/C=C/Cc1ccccc1", "relative_enthalpy_ev": 0.000}

C8H6N2O2 (±0.02 eV):

{"isomer": "C#Cc1cnc(C(=O)OC)nc1", "relative_enthalpy_ev": 1.723}
{"isomer": "N#Cn1cccc1/C=C/C(=O)O", "relative_enthalpy_ev": 0.547}
{"isomer": "COC(=O)c1ccc(C#N)nc1", "relative_enthalpy_ev": 0.000}

C5H11NO2 (±0.008 eV):

{"isomer": "ON[C@H]1CCC[C@@H]1O", "relative_enthalpy_ev": 0.053}
{"isomer": "ON[C@H]1CCC[C@H]1O", "relative_enthalpy_ev": 0.000}

C7H11NO3 (±0.02 eV):

{"isomer": "O=C[C@@H]1CC[C@@H]([N+](=O)[O-])CC1", "relative_enthalpy_ev": 2.660}
{"isomer": "CCO[C@H](CO)c1ncco1", "relative_enthalpy_ev": 1.150}
{"isomer": "NC(=O)[C@H]1CCC[C@@H](C=O)O1", "relative_enthalpy_ev": 0.000}

C13H10ClNO2 (±0.03 eV):

{"isomer": "O=[N+]([O-])[C@H](c1ccccc1)c1ccc(Cl)cc1", "relative_enthalpy_ev": 3.258}
{"isomer": "O=[N+]([O-])c1ccc(-c2ccc(CCl)cc2)cc1", "relative_enthalpy_ev": 3.067}
{"isomer": "O=[N+]([O-])c1ccc(-c2cccc(CCl)c2)cc1", "relative_enthalpy_ev": 3.066}
{"isomer": "O=[N+]([O-])Cc1cccc(-c2ccc(Cl)cc2)c1", "relative_enthalpy_ev": 3.059}
{"isomer": "C#CC[C@H]1C(=O)NC(=O)[C@@H]1c1ccc(Cl)cc1", "relative_enthalpy_ev": 1.309}
{"isomer": "CC(=O)Oc1ncccc1-c1ccc(Cl)cc1", "relative_enthalpy_ev": 0.263}
{"isomer": "O=C(O)Cc1cccnc1-c1ccc(Cl)cc1", "relative_enthalpy_ev": 0.043}
{"isomer": "O=C(O)N(c1ccccc1)c1ccc(Cl)cc1", "relative_enthalpy_ev": 0.000}

C10H15F3S (±0.01 eV):

{"isomer": "FC(F)(F)[C@H]1CCC[C@@H]2CCSC[C@@H]21", "relative_enthalpy_ev": 0.301}
{"isomer": "FC(F)(F)[C@H]1CCC[C@@H]2CCSC[C@H]21", "relative_enthalpy_ev": 0.079}
{"isomer": "FC(F)(F)[C@H]1CCC[C@H]2CCSC[C@H]21", "relative_enthalpy_ev": 0.066}
{"isomer": "FC(F)(F)[C@H]1CCC[C@H]2CCSC[C@@H]21", "relative_enthalpy_ev": 0.000}

C4H8ClNO3 (±0.018 eV):

{"isomer": "O=[N+]([O-])C[C@H](CO)CCl", "relative_enthalpy_ev": 2.718}
{"isomer": "O=[N+]([O-])[C@H](CO)CCCl", "relative_enthalpy_ev": 2.607}
{"isomer": "O=C(O)[C@H](CCO)NCl", "relative_enthalpy_ev": 0.648}
{"isomer": "CO[C@H](N)C(=O)OCCl", "relative_enthalpy_ev": 0.436}
{"isomer": "COCNC(=O)OCCl", "relative_enthalpy_ev": 0.000}

C17H32O (±0.012 eV):

{"isomer": "CCO[C@]12CCC[C@H]1CCCCC[C@H]2C(C)(C)C", "relative_enthalpy_ev": 0.101}
{"isomer": "CCO[C@]12CCC[C@@H]1CCCCC[C@@H]2C(C)(C)C", "relative_enthalpy_ev": 0.092}
{"isomer": "CCO[C@]12CCC[C@H]1CCCCC[C@@H]2C(C)(C)C", "relative_enthalpy_ev": 0.015}
{"isomer": "CCO[C@]12CCC[C@@H]1CCCCC[C@H]2C(C)(C)C", "relative_enthalpy_ev": 0.000}